## Electron affinities of radicals (calculated, gas phase, 298.15 K, machine-learned potential, ±1.8 kJ/mol)

radical,anion,electron affinity (kJ/mol)
O=C[CH]BC(=O)O,O=C[CH-]BC(=O)O,352.9